## Conformers (calculated, isolated molecules, atoms numbered as in the SMILES, hydrogens last, ±0.1 kcal/mol)

### COc1ccc([C@H](COC(C)=O)OC(C)=O)cc1

{"conformer": "1", "shape": "C1-O2-C3-C4 -180°; C5-C6-C7-C8 -93°; C6-C7-C8-O9 180°; C7-C8-O9-C10 -78°; C8-O9-C10-C11 172°", "delta_e_kcal_per_mol": 0.00}
{"conformer": "2", "shape": "C1-O2-C3-C4 -1°; C5-C6-C7-C8 -134°; C6-C7-C8-O9 61°; C7-C8-O9-C10 -116°; C8-O9-C10-C11 175°", "delta_e_kcal_per_mol": 1.83}
{"conformer": "3", "shape": "C1-O2-C3-C4 179°; C5-C6-C7-C8 -88°; C6-C7-C8-O9 -55°; C7-C8-O9-C10 103°; C8-O9-C10-C11 -174°", "delta_e_kcal_per_mol": 1.93}
{"conformer": "4", "shape": "C1-O2-C3-C4 0°; C5-C6-C7-C8 -103°; C6-C7-C8-O9 65°; C7-C8-O9-C10 -176°; C8-O9-C10-C11 180°", "delta_e_kcal_per_mol": 2.35}
{"conformer": "5", "shape": "C1-O2-C3-C4 -180°; C5-C6-C7-C8 -103°; C6-C7-C8-O9 65°; C7-C8-O9-C10 -173°; C8-O9-C10-C11 -179°", "delta_e_kcal_per_mol": 2.40}

### COc1ccc([C@H](CP(C)C)OC(C)=O)cc1

{"conformer": "1", "shape": "C1-O2-C3-C4 178°; C5-C6-C7-C8 -103°; C6-C7-C8-P9 61°; C7-C8-P9-C10 -92°; C6-C7-O12-C13 -156°", "delta_e_kcal_per_mol": 0.00}
{"conformer": "2", "shape": "C1-O2-C3-C4 0°; C5-C6-C7-C8 68°; C6-C7-C8-P9 63°; C7-C8-P9-C10 -90°; C6-C7-O12-C13 -78°", "delta_e_kcal_per_mol": 0.02}
{"conformer": "3", "shape": "C1-O2-C3-C4 -1°; C5-C6-C7-C8 -126°; C6-C7-C8-P9 174°; C7-C8-P9-C10 -175°; C6-C7-O12-C13 -86°", "delta_e_kcal_per_mol": 1.02}
{"conformer": "4", "shape": "C1-O2-C3-C4 1°; C5-C6-C7-C8 -110°; C6-C7-C8-P9 69°; C7-C8-P9-C10 176°; C6-C7-O12-C13 -155°", "delta_e_kcal_per_mol": 1.24}
{"conformer": "5", "shape": "C1-O2-C3-C4 -179°; C5-C6-C7-C8 -117°; C6-C7-C8-P9 178°; C7-C8-P9-C10 -172°; C6-C7-O12-C13 -87°", "delta_e_kcal_per_mol": 1.24}

### COc1ccc([C@H](CS(C)(=O)=O)OC(C)=O)cc1

{"conformer": "1", "shape": "C1-O2-C3-C4 -1°; C5-C6-C7-C8 -108°; C6-C7-C8-S9 178°; C7-C8-S9-C10 -59°; C6-C7-O13-C14 -135°", "delta_e_kcal_per_mol": 0.00}
{"conformer": "2", "shape": "C1-O2-C3-C4 -1°; C5-C6-C7-C8 -109°; C6-C7-C8-S9 64°; C7-C8-S9-C10 -83°; C6-C7-O13-C14 -156°", "delta_e_kcal_per_mol": 0.55}
{"conformer": "3", "shape": "C1-O2-C3-C4 -1°; C5-C6-C7-C8 -121°; C6-C7-C8-S9 173°; C7-C8-S9-C10 83°; C6-C7-O13-C14 -78°", "delta_e_kcal_per_mol": 0.68}
{"conformer": "4", "shape": "C1-O2-C3-C4 180°; C5-C6-C7-C8 -108°; C6-C7-C8-S9 64°; C7-C8-S9-C10 -83°; C6-C7-O13-C14 -156°", "delta_e_kcal_per_mol": 0.86}
{"conformer": "5", "shape": "C1-O2-C3-C4 -180°; C5-C6-C7-C8 -119°; C6-C7-C8-S9 173°; C7-C8-S9-C10 83°; C6-C7-O13-C14 -78°", "delta_e_kcal_per_mol": 0.96}

### COc1ccc([C@H](C[S@@](C)=O)OC(C)=O)cc1

{"conformer": "1", "shape": "C1-O2-C3-C4 0°; C5-C6-C7-C8 -118°; C6-C7-C8-S9 174°; C7-C8-S9-C10 -170°; C6-C7-O12-C13 -79°", "delta_e_kcal_per_mol": 0.00}
{"conformer": "2", "shape": "C1-O2-C3-C4 1°; C5-C6-C7-C8 -88°; C6-C7-C8-S9 -75°; C7-C8-S9-C10 169°; C6-C7-O12-C13 -166°", "delta_e_kcal_per_mol": 0.54}
{"conformer": "3", "shape": "C1-O2-C3-C4 -1°; C5-C6-C7-C8 -114°; C6-C7-C8-S9 73°; C7-C8-S9-C10 -85°; C6-C7-O12-C13 -77°", "delta_e_kcal_per_mol": 1.00}
{"conformer": "4", "shape": "C1-O2-C3-C4 -1°; C5-C6-C7-C8 -108°; C6-C7-C8-S9 71°; C7-C8-S9-C10 -88°; C6-C7-O12-C13 -155°", "delta_e_kcal_per_mol": 1.21}
{"conformer": "5", "shape": "C1-O2-C3-C4 -179°; C5-C6-C7-C8 -107°; C6-C7-C8-S9 71°; C7-C8-S9-C10 -88°; C6-C7-O12-C13 -155°", "delta_e_kcal_per_mol": 1.55}

### COc1ccc([C@H](CS)OC(C)=O)cc1

{"conformer": "1", "shape": "C1-O2-C3-C4 -1°; C5-C6-C7-C8 -119°; C6-C7-C8-S9 66°; C7-C8-S9-H24 -63°; C6-C7-O10-C11 -80°", "delta_e_kcal_per_mol": 0.00}
{"conformer": "2", "shape": "C1-O2-C3-C4 0°; C5-C6-C7-C8 -116°; C6-C7-C8-S9 175°; C7-C8-S9-H24 63°; C6-C7-O10-C11 -80°", "delta_e_kcal_per_mol": 0.16}
{"conformer": "3", "shape": "C1-O2-C3-C4 -179°; C5-C6-C7-C8 -79°; C6-C7-C8-S9 -64°; C7-C8-S9-H24 63°; C6-C7-O10-C11 -159°", "delta_e_kcal_per_mol": 0.86}
{"conformer": "4", "shape": "C1-O2-C3-C4 0°; C5-C6-C7-C8 -109°; C6-C7-C8-S9 69°; C7-C8-S9-H24 74°; C6-C7-O10-C11 -156°", "delta_e_kcal_per_mol": 1.05}
{"conformer": "5", "shape": "C1-O2-C3-C4 -180°; C5-C6-C7-C8 -106°; C6-C7-C8-S9 -177°; C7-C8-S9-H24 -58°; C6-C7-O10-C11 -131°", "delta_e_kcal_per_mol": 1.25}

### COc1ccc([C@H](C[N+](=O)[O-])OC(C)=O)cc1

{"conformer": "1", "shape": "C1-O2-C3-C4 -179°; C5-C6-C7-C8 -111°; C6-C7-C8-N9 179°; C7-C8-N9-O10 -49°; C6-C7-O12-C13 -82°", "delta_e_kcal_per_mol": 0.00}
{"conformer": "2", "shape": "C1-O2-C3-C4 0°; C5-C6-C7-C8 -104°; C6-C7-C8-N9 59°; C7-C8-N9-O10 53°; C6-C7-O12-C13 -158°", "delta_e_kcal_per_mol": 0.95}
{"conformer": "3", "shape": "C1-O2-C3-C4 1°; C5-C6-C7-C8 -112°; C6-C7-C8-N9 60°; C7-C8-N9-O10 55°; C6-C7-O12-C13 -81°", "delta_e_kcal_per_mol": 0.98}
{"conformer": "4", "shape": "C1-O2-C3-C4 -180°; C5-C6-C7-C8 -88°; C6-C7-C8-N9 -59°; C7-C8-N9-O10 -79°; C6-C7-O12-C13 -163°", "delta_e_kcal_per_mol": 1.04}
{"conformer": "5", "shape": "C1-O2-C3-C4 2°; C5-C6-C7-C8 -93°; C6-C7-C8-N9 -63°; C7-C8-N9-O10 98°; C6-C7-O12-C13 -164°", "delta_e_kcal_per_mol": 1.17}